Computed geometry (gas phase, Å, at the energy minimum)

23
C8H12O2S
C 1.63 0.65 1.56
H 2.27 -1.17 2.46
C 0.03 0.89 -0.16
C -1.46 0.58 -0.31
C 0.32 -0.42 -2.26
H -1.19 -1.53 -0.06
C -1.04 -1.04 -2.16
H -1.85 1.26 -1.06
H 1.80 0.86 -1.47
H -2.72 -1.09 -0.80
C 0.81 0.45 -1.36
H -1.79 0.13 1.99
O 0.50 0.18 1.02
S -2.41 1.00 1.18
H 0.93 -0.68 -3.11
H 2.86 0.31 3.26
H -1.69 -0.60 -2.92
C -1.66 -0.85 -0.78
H -0.97 -2.10 -2.40
H 1.17 -0.22 3.46
C 2.01 -0.16 2.77
H 0.18 1.95 0.02
O 2.25 1.58 1.12
SMILES: CC(=O)O[C@H]1C=CCC[C@H]1S

23
C8H12O2S
H -0.92 0.72 -2.52
H 2.38 2.03 -1.16
H -1.02 -0.33 4.43
H 2.01 -0.11 -2.65
H -0.93 -1.77 3.37
C -0.33 0.24 0.04
C 0.84 1.17 -0.05
C -0.33 -0.77 -1.10
C -0.14 -0.03 -2.42
C 1.23 0.64 -2.46
H 0.54 -0.91 3.80
C 1.54 1.34 -1.17
C -0.52 -0.78 3.58
H 1.28 1.34 -3.29
H -1.27 0.79 0.05
C -0.67 0.10 2.38
H 1.08 1.73 0.85
H 0.50 -1.46 -0.95
O -1.08 1.24 2.39
O -0.26 -0.53 1.26
H -1.81 -2.22 0.05
S -1.87 -1.72 -1.18
H -0.25 -0.73 -3.25
SMILES: CC(=O)O[C@H]1C=CCC[C@@H]1S

20
C6H13N
H -0.57 -1.98 0.45
N 0.56 0.37 0.85
H -2.05 0.29 0.43
H 0.30 -2.17 -1.10
H 2.56 0.19 0.14
C -0.07 -0.05 -0.38
C -1.72 -1.13 -1.21
C 1.90 -0.17 0.95
C -1.57 0.26 -0.55
H -2.61 -1.71 -0.96
H 2.35 0.11 1.90
H -1.85 1.13 -1.13
H 0.50 0.31 -1.26
C 0.60 1.82 0.93
H 1.03 2.13 1.88
C -0.39 -1.55 -0.53
H 1.86 -1.26 0.90
H 1.20 2.27 0.12
H -0.41 2.22 0.87
H -1.62 -1.08 -2.29
SMILES: dimethylaminocyclobutane, CN(C)C1CCC1

22
C8H8N4O2
H 0.15 3.80 -2.09
H -0.13 -3.05 -0.83
H -1.62 1.35 -1.72
C 0.69 -1.28 1.94
N 0.60 -3.71 1.63
O 0.95 -3.84 2.80
H -1.60 3.77 -1.87
C 0.44 -2.36 1.11
C -0.62 1.80 -1.67
N 0.02 1.48 -0.40
N -0.46 3.59 -0.11
N -0.07 2.55 0.46
C -0.66 3.32 -1.56
O 0.38 -4.65 0.87
H 0.73 0.86 2.08
C 0.14 0.20 0.12
H 0.99 -1.45 2.96
C 0.54 0.01 1.45
H -0.02 1.45 -2.51
H -0.40 -0.76 -1.73
C 0.05 -2.19 -0.21
C -0.10 -0.90 -0.70
SMILES: O=[N+]([O-])c1ccc(N2CCN=N2)cc1

39
C10H15N8O4PS
H 3.72 -0.03 2.66
P -2.87 0.59 2.09
C 0.38 -1.35 0.66
H -5.07 0.12 1.25
C -1.36 -0.28 1.58
N -1.25 0.39 -2.96
H 2.46 -0.02 -0.84
C -2.51 0.06 -4.53
H -2.67 1.81 -0.04
H 2.82 2.13 1.65
C 3.53 0.23 1.62
O 0.89 -1.94 -1.74
N -0.73 1.08 -3.98
H -3.63 2.68 1.17
N 2.78 -0.93 -0.53
C -4.11 -0.38 1.15
H 3.92 -1.87 0.97
N -0.49 -0.80 2.50
C 4.70 0.19 0.67
H 5.68 -0.07 1.04
N -2.37 -0.27 -3.26
H 4.68 0.92 -0.13
C 3.66 -0.88 0.62
C -0.79 -0.63 0.37
N 0.56 -1.44 1.98
C -2.74 2.07 1.01
O -1.36 -0.37 -0.86
O 0.37 0.97 -1.44
N -1.52 0.88 -4.98
H -3.85 -0.46 0.10
S 1.56 -2.00 -0.48
H 1.65 0.99 1.76
H -1.87 2.67 1.30
O 2.06 -3.21 0.05
H -3.32 -0.29 -5.14
H -0.61 -0.77 3.50
N 2.54 1.22 1.32
C -0.62 0.37 -1.69
H -4.19 -1.37 1.58
SMILES: CP(C)c1[nH]nc(S(=O)(=O)N[C@H]2C[C@H]2N)c1OC(=O)n1ncnn1

23
C11H8N2OS
H 1.41 3.27 1.49
H 0.48 -1.39 -0.94
O -3.43 -1.40 -0.25
H 4.82 -1.36 -1.73
C -1.73 -2.70 -1.29
N 2.60 1.92 0.54
N 1.43 2.38 1.03
H -2.85 0.66 0.86
C -2.25 -1.51 -0.52
C -0.97 1.66 1.09
H -1.24 -2.38 -2.21
C 4.10 -0.74 -1.25
C 0.92 0.47 0.06
H -1.12 2.73 3.16
H -1.00 -3.25 -0.69
C -1.79 0.64 0.65
C 2.31 0.77 -0.05
C 3.30 -0.03 -0.69
C 0.07 -0.55 -0.38
S -1.60 3.07 1.96
H -2.57 -3.35 -1.53
C 0.39 1.56 0.77
C -1.28 -0.46 -0.09
SMILES: C#Cc1n[nH]c2c(S)cc(C(C)=O)cc12